Reaction enthalpies from bond strengths (calculated, gas phase, 298.15 K, bond dissociation enthalpies in kcal/mol, from a machine-learned potential, ±0.5 kcal/mol):

CCC=Cc1cccc(C#N)c1 + chlorine, ClCl -> CCC=CCl + N#Cc1cccc(Cl)c1
Broken: C-C in CCC=Cc1cccc(C#N)c1 117.9, Cl-Cl in chlorine, ClCl 57.8
Formed: C-Cl in CCC=CCl 95.9, C-Cl in N#Cc1cccc(Cl)c1 96.3
ΔH = 175.7 - 192.2 = -16.5 kcal/mol

COCCS(C)=O + methane, C -> COC(C)CS(C)=O + hydrogen, [H][H]
Broken: C-H in COCCS(C)=O 92.8, C-H in methane, C 104.7
Formed: C-C in COC(C)CS(C)=O 84.2, H-H in hydrogen, [H][H] 104.1
ΔH = 197.5 - 188.3 = 9.2 kcal/mol